Proton affinities of O=C(c1ccncc1)C1CC1, computed (gas phase, 298.15 K, machine-learned potential, ±0.5 kcal/mol)

ion formed: atom, proton affinity (kcal/mol)
O=C(c1cc[nH+]cc1)C1CC1: N, 221.6
[OH+]=C(c1ccncc1)C1CC1: O, 202.1